# Bonds broken and formed (calculated, gas phase, 298.15 K, bond dissociation enthalpies in kcal/mol, ±0.5 kcal/mol)

C=CCC#CC + ClCl → C=CCC#CCCl + Cl
Broken: C-H in C=CCC#CC 90.9, Cl-Cl in ClCl 57.8
Formed: C-Cl in C=CCC#CCCl 70.2, H-Cl in Cl 103.0
ΔH = 148.7 - 173.2 = -24.5 kcal/mol

C=CCC(C)(C)C + CCl → C=CC + CC(C)(C)CCl
Broken: C-C in C=CCC(C)(C)C 100.7, C-Cl in CCl 83.6
Formed: C-C in C=CC 101.1, C-Cl in CC(C)(C)CCl 86.1
ΔH = 184.3 - 187.2 = -2.9 kcal/mol